Bonds broken and formed, computed (gas phase, 298.15 K, bond dissociation enthalpies in kJ/mol, from a machine-learned potential, ±1.9 kJ/mol)

C=CC=CCF + C → C=CC=C(C)CF + [H][H]; broken C-H in C=CC=CCF 464.1, C-H in C 438.0; formed C-C in C=CC=C(C)CF 425.4, H-H in [H][H] 435.4; ΔH 902.1 - 860.8 = 41.3 kJ/mol

C=CC=CCOC + CCl → C=CC=CCOCC + Cl; broken C-H in C=CC=CCOC 403.5, C-Cl in CCl 349.7; formed C-C in C=CC=CCOCC 366.8, H-Cl in Cl 431.1; ΔH 753.2 - 797.9 = -44.7 kJ/mol